# Computed proton affinities (isolated molecules, 298.15 K, machine-learned potential, ±0.5 kcal/mol)

## Cc1ccc(CC(=O)OCS)cc1

| ion formed | atom | proton affinity (kcal/mol) |
| --- | --- | --- |
| Cc1ccc(CC(=[OH+])OCS)cc1 | O | 205.2 |
| Cc1ccc(CC(=O)OC[SH2+])cc1 | S | 192.8 |
| Cc1ccc(CC(=O)[OH+]CS)cc1 | O | 187.2 |

## Cc1ccc(COC(=O)C[N+](=O)[O-])cc1

| ion formed | atom | proton affinity (kcal/mol) |
| --- | --- | --- |
| Cc1ccc(COC(=[OH+])C[N+](=O)[O-])cc1 | O | 198.5 |

## N#CCC(=O)OCC(=O)O

| ion formed | atom | proton affinity (kcal/mol) |
| --- | --- | --- |
| N#CCC(=O)OCC(O)=[OH+] | O | 190.4 |
| [NH+]#CCC(=O)OCC(=O)O | N | 189.1 |
| N#CCC(=[OH+])OCC(=O)O | O | 188.1 |
| N#CCC(=O)OCC(=O)[OH2+] | O | 173.3 |
| N#CCC(=O)[OH+]CC(=O)O | O | 168.0 |

## N#CCC(=O)OCC(N)=O

| ion formed | atom | proton affinity (kcal/mol) |
| --- | --- | --- |
| N#CCC(=O)OCC(N)=[OH+] | O | 204.0 |
| [NH+]#CCC(=O)OCC(N)=O | N | 190.3 |

## N#CCC(=O)OCC1CC1

| ion formed | atom | proton affinity (kcal/mol) |
| --- | --- | --- |
| N#CCC(=[OH+])OCC1CC1 | O | 192.2 |
| [NH+]#CCC(=O)OCC1CC1 | N | 190.1 |
| N#CCC(=O)[OH+]CC1CC1 | O | 175.7 |

## N#CCC(=O)OCC=O

| ion formed | atom | proton affinity (kcal/mol) |
| --- | --- | --- |
| [NH+]#CCC(=O)OCC=O | N | 188.6 |
| N#CCC(=O)OCC=[OH+] | O | 186.6 |
| N#CCC(=[OH+])OCC=O | O | 186.6 |
| N#CCC(=O)[OH+]CC=O | O | 167.6 |

## N#CCC(=O)OCCN

| ion formed | atom | proton affinity (kcal/mol) |
| --- | --- | --- |
| N#CCC(=O)OCC[NH3+] | N | 219.5 |
| [NH+]#CCC(=O)OCCN | N | 191.7 |

## N#CCC(=O)OCF

| ion formed | atom | proton affinity (kcal/mol) |
| --- | --- | --- |
| [NH+]#CCC(=O)OCF | N | 184.8 |
| N#CCC(=[OH+])OCF | O | 180.0 |
| N#CCC(=O)[OH+]CF | O | 161.9 |

## N#CCC(=O)OCN

| ion formed | atom | proton affinity (kcal/mol) |
| --- | --- | --- |
| N#CCC(=O)OC[NH3+] | N | 203.9 |
| [NH+]#CCC(=O)OCN | N | 189.9 |

## N#CCC(=O)OCO

| ion formed | atom | proton affinity (kcal/mol) |
| --- | --- | --- |
| [NH+]#CCC(=O)OCO | N | 186.3 |
| N#CCC(=[OH+])OCO | O | 185.9 |
| N#CCC(=O)OC[OH2+] | O | 176.0 |

## N#CCC(=O)OCS

| ion formed | atom | proton affinity (kcal/mol) |
| --- | --- | --- |
| [NH+]#CCC(=O)OCS | N | 186.9 |
| N#CCC(=[OH+])OCS | O | 186.4 |
| N#CCC(=O)OC[SH2+] | S | 177.3 |

## N#CCC(=O)OC[N+](=O)[O-]

| ion formed | atom | proton affinity (kcal/mol) |
| --- | --- | --- |
| [NH+]#CCC(=O)OC[N+](=O)[O-] | N | 183.0 |
| N#CCC(=[OH+])OC[N+](=O)[O-] | O | 175.0 |